## Computed conformers (gas phase, atoms numbered as in the SMILES, hydrogens last, from a machine-learned potential, ±0.4 kJ/mol)

### CC[C@@]1(OC[C@H](CCO)C(F)F)C[C@@H](CCO)CN1C

| conformer | shape | energy above the lowest (kJ/mol) |
| --- | --- | --- |
| 1 | C1-C2-C3-O4 167°; C2-C3-O4-C5 52°; C3-O4-C5-C6 177°; O4-C5-C6-C7 -78°; C5-C6-C7-C8 53°; hydrogen bond O9-H···O4 2.01 Å | 0.0 |
| 2 | C1-C2-C3-O4 166°; C2-C3-O4-C5 54°; C3-O4-C5-C6 165°; O4-C5-C6-C7 66°; C5-C6-C7-C8 175°; hydrogen bond O17-H···N19 2.02 Å | 1.3 |
| 3 | C1-C2-C3-O4 -57°; C2-C3-O4-C5 -72°; C3-O4-C5-C6 -176°; O4-C5-C6-C7 -179°; C5-C6-C7-C8 63° | 5.9 |
| 4 | C1-C2-C3-O4 178°; C2-C3-O4-C5 -177°; C3-O4-C5-C6 -179°; O4-C5-C6-C7 53°; C5-C6-C7-C8 55° | 6.3 |
| 5 | C1-C2-C3-O4 42°; C2-C3-O4-C5 -179°; C3-O4-C5-C6 179°; O4-C5-C6-C7 58°; C5-C6-C7-C8 59° | 8.8 |

### CC[C@@]1(OCCl)CCC[C@@H](C(=O)[C@@H](/C=N/O)c2ccccc2)C1

| conformer | shape | energy above the lowest (kJ/mol) |
| --- | --- | --- |
| 1 | C1-C2-C3-O4 166°; C2-C3-O4-C5 46°; C3-O4-C5-Cl6 83°; C9-C10-C11-O12 95°; C10-C11-C13-C14 157°; C2 on C3 equatorial; O4 on C3 axial; C11 on C10 equatorial | 0.0 |
| 2 | C1-C2-C3-O4 174°; C2-C3-O4-C5 57°; C3-O4-C5-Cl6 -96°; C9-C10-C11-O12 5°; C10-C11-C13-C14 141°; C2 on C3 equatorial; O4 on C3 axial; C11 on C10 equatorial | 1.1 |
| 3 | C1-C2-C3-O4 -61°; C2-C3-O4-C5 -68°; C3-O4-C5-Cl6 92°; C9-C10-C11-O12 116°; C10-C11-C13-C14 115°; C2 on C3 equatorial; O4 on C3 axial; C11 on C10 equatorial | 8.6 |
| 4 | C1-C2-C3-O4 173°; C2-C3-O4-C5 58°; C3-O4-C5-Cl6 -96°; C9-C10-C11-O12 5°; C10-C11-C13-C14 147°; C2 on C3 equatorial; O4 on C3 axial; C11 on C10 equatorial | 9.8 |
| 5 | C1-C2-C3-O4 -50°; C2-C3-O4-C5 -55°; C3-O4-C5-Cl6 -92°; C9-C10-C11-O12 -160°; C10-C11-C13-C14 82°; C2 on C3 equatorial; O4 on C3 axial; C11 on C10 equatorial | 14.0 |

### CC[C@@]1(OCCl)CCC[C@@H](C(=O)[C@H](/C=N/O)c2ccccc2)C1

| conformer | shape | energy above the lowest (kJ/mol) |
| --- | --- | --- |
| 1 | C1-C2-C3-O4 174°; C2-C3-O4-C5 57°; C3-O4-C5-Cl6 -96°; C9-C10-C11-O12 33°; C10-C11-C13-C14 -159°; C2 on C3 equatorial; O4 on C3 axial; C11 on C10 equatorial | 0.0 |
| 2 | C1-C2-C3-O4 -49°; C2-C3-O4-C5 -54°; C3-O4-C5-Cl6 -94°; C9-C10-C11-O12 90°; C10-C11-C13-C14 23°; C2 on C3 equatorial; O4 on C3 axial; C11 on C10 equatorial | 4.6 |
| 3 | C1-C2-C3-O4 65°; C2-C3-O4-C5 -80°; C3-O4-C5-Cl6 -112°; C9-C10-C11-O12 94°; C10-C11-C13-C14 -77°; C2 on C3 equatorial; O4 on C3 axial; C11 on C10 equatorial | 10.3 |
| 4 | C1-C2-C3-O4 62°; C2-C3-O4-C5 66°; C3-O4-C5-Cl6 -93°; C9-C10-C11-O12 117°; C10-C11-C13-C14 96°; C2 on C3 equatorial; O4 on C3 axial; C11 on C10 equatorial | 12.4 |
| 5 | C1-C2-C3-O4 -176°; C2-C3-O4-C5 -56°; C3-O4-C5-Cl6 96°; C9-C10-C11-O12 -135°; C10-C11-C13-C14 -99°; C2 on C3 equatorial; O4 on C3 axial; C11 on C10 equatorial | 15.1 |